Conformers (calculated, gas phase, atoms numbered as in the SMILES, hydrogens last, ±0.004 eV)

c1cc(/N=N/[C@H]2CCCC[C@H]3CC[C@@H]32)n[nH]1:

conformer,shape,relative energy (eV)
1,C2-C3-N4-N5 0°; N4-N5-C6-C7 130°,0.000
2,C2-C3-N4-N5 1°; N4-N5-C6-C7 120°,0.009
3,C2-C3-N4-N5 1°; N4-N5-C6-C7 -131°,0.052
4,C2-C3-N4-N5 0°; N4-N5-C6-C7 -112°,0.058

c1cc(/N=N/[C@H]2CCS[C@H]3CCCN[C@H]23)cc(Nc2nc[nH]n2)n1:

conformer,shape,relative energy (eV)
1,C2-C3-N4-N5 167°; N4-N5-C6-C7 121°; C16-C17-N18-C19 1°; C17-N18-C19-N20 179°,0.000
2,C2-C3-N4-N5 -166°; N4-N5-C6-C7 120°; C16-C17-N18-C19 -5°; C17-N18-C19-N20 -175°,0.002
3,C2-C3-N4-N5 -164°; N4-N5-C6-C7 121°; C16-C17-N18-C19 -1°; C17-N18-C19-N20 -180°,0.002
4,C2-C3-N4-N5 -17°; N4-N5-C6-C7 117°; C16-C17-N18-C19 -1°; C17-N18-C19-N20 2°,0.040
5,C2-C3-N4-N5 -29°; N4-N5-C6-C7 115°; C16-C17-N18-C19 -4°; C17-N18-C19-N20 4°,0.044

c1cc(/N=N/[C@H]2CCS[C@@H]3CCCN[C@H]32)cc(Nc2nc[nH]n2)n1:

conformer,shape,relative energy (eV)
1,C2-C3-N4-N5 0°; N4-N5-C6-C7 140°; C16-C17-N18-C19 1°; C17-N18-C19-N20 0°,0.000
2,C2-C3-N4-N5 10°; N4-N5-C6-C7 141°; C16-C17-N18-C19 -1°; C17-N18-C19-N20 6°,0.000
3,C2-C3-N4-N5 19°; N4-N5-C6-C7 132°; C16-C17-N18-C19 3°; C17-N18-C19-N20 177°,0.025
4,C2-C3-N4-N5 7°; N4-N5-C6-C7 131°; C16-C17-N18-C19 -2°; C17-N18-C19-N20 3°,0.059

c1cc(/N=N/[C@H]2CCS[C@@H]3CCCN[C@@H]32)cc(Nc2nc[nH]n2)n1:

conformer,shape,relative energy (eV)
1,C2-C3-N4-N5 -156°; N4-N5-C6-C7 -98°; C16-C17-N18-C19 4°; C17-N18-C19-N20 -1°,0.000
2,C2-C3-N4-N5 -22°; N4-N5-C6-C7 117°; C16-C17-N18-C19 0°; C17-N18-C19-N20 -4°,0.010
3,C2-C3-N4-N5 176°; N4-N5-C6-C7 -88°; C16-C17-N18-C19 1°; C17-N18-C19-N20 -7°,0.019
4,C2-C3-N4-N5 154°; N4-N5-C6-C7 139°; C16-C17-N18-C19 -4°; C17-N18-C19-N20 -178°,0.070
5,C2-C3-N4-N5 -15°; N4-N5-C6-C7 116°; C16-C17-N18-C19 -1°; C17-N18-C19-N20 180°,0.109

c1cc(/N=N/[C@H]2CNCOC2)ccn1:

conformer,shape,relative energy (eV)
1,C2-C3-N4-N5 12°; N4-N5-C6-C7 116°; N5 on C6 equatorial,0.000
2,C2-C3-N4-N5 -25°; N4-N5-C6-C7 122°; N5 on C6 axial,0.018
3,C2-C3-N4-N5 -166°; N4-N5-C6-C7 149°; N5 on C6 axial,0.026
4,C2-C3-N4-N5 174°; N4-N5-C6-C7 -2°; N5 on C6 equatorial,0.057

c1cc(/N=N/[C@H]2COC[C@H]3[C@@H]2CC[C@@H]2SCO[C@@H]32)ncn1:

conformer,shape,relative energy (eV)
1,C2-C3-N4-N5 35°; N4-N5-C6-C7 115°; N5 on C6 axial; C18 on C10 equatorial; C12 on C11 axial; C9 on C10 axial; C6 on C11 equatorial; S15 on C14 equatorial; O17 on C18 equatorial,0.000
2,C2-C3-N4-N5 20°; N4-N5-C6-C7 -127°; N5 on C6 axial; C18 on C10 equatorial; C12 on C11 axial; C9 on C10 axial; C6 on C11 equatorial; S15 on C14 equatorial; O17 on C18 equatorial,0.010
3,C2-C3-N4-N5 -19°; N4-N5-C6-C7 123°; N5 on C6 axial; C18 on C10 equatorial; C12 on C11 axial; C9 on C10 axial; C6 on C11 equatorial; S15 on C14 equatorial; O17 on C18 equatorial,0.017
4,C2-C3-N4-N5 -136°; N4-N5-C6-C7 119°; N5 on C6 axial; C18 on C10 equatorial; C12 on C11 axial; C9 on C10 axial; C6 on C11 equatorial; S15 on C14 equatorial; O17 on C18 equatorial,0.075
5,C2-C3-N4-N5 -134°; N4-N5-C6-C7 128°; N5 on C6 axial; C18 on C10 equatorial; C12 on C11 axial; C9 on C10 axial; C6 on C11 equatorial; S15 on C14 equatorial; O17 on C18 equatorial,0.078